## Calculated reaction enthalpies from bond strengths (isolated molecules, 298.15 K, bond dissociation enthalpies in kcal/mol, ±0.5 kcal/mol)

C#CCC1C=CCCC1[SiH3] + C -> C#CCC + [SiH3]C1CC=CCC1
Broken: C-C in C#CCC1C=CCCC1[SiH3] 60.8, C-H in C 104.7
Formed: C-C in C#CCC 78.9, C-H in [SiH3]C1CC=CCC1 82.5
ΔH = 165.5 - 161.4 = 4.1 kcal/mol